Computed positions (Å) and forces (meV/Å, ±9), distorted molecules. Atoms in the order of the SMILES, hydrogens last

## Nc1ccc([C@@H]2CC[C@@H](c3ccco3)C2=O)cc1

Energy above the relaxed shape: 1700 meV

atom x y z Fx Fy Fz
N1 4.973 -2.922 0.993 -792 4891 -3751
C2 3.787 -2.143 0.596 248 -752 4908
C3 3.705 -1.603 -0.594 -239 801 -3844
C4 2.598 -0.852 -1.028 -108 219 2430
C5 1.636 -0.534 -0.061 -1189 544 -1538
C6 0.495 0.396 -0.444 -338 -1257 63
C7 0.498 1.763 0.210 -503 70 -2019
C8 -0.924 2.271 0.027 -740 -566 -2267
C9 -1.795 1.043 0.334 -11 -664 1401
C10 -3.160 0.965 -0.253 1298 769 1794
C11 -4.362 0.966 0.325 -2006 -639 -3142
C12 -5.362 0.919 -0.780 2347 654 -42
C13 -4.574 1.052 -1.894 -243 -514 360
O14 -3.230 1.046 -1.564 -923 220 -1888
C15 -0.917 -0.201 -0.072 2021 5251 -163
O16 -1.200 -1.318 -0.083 -1444 -3987 59
C17 1.648 -1.082 1.228 2773 191 -1508
C18 2.772 -1.763 1.599 2007 -2619 -1299
H19 5.369 -3.427 0.235 185 -237 -682
H20 4.744 -3.500 1.663 -1261 -3691 4335
H21 4.501 -1.835 -1.270 291 47 -607
H22 2.536 -0.389 -1.984 90 45 -602
H23 0.471 0.517 -1.536 -27 -14 101
H24 0.824 1.636 1.193 245 188 1806
H25 1.172 2.396 -0.324 666 512 -28
H26 -1.125 2.639 -1.044 588 -933 1153
H27 -1.211 3.123 0.569 -156 896 1264
H28 -1.854 1.006 1.478 -210 -222 -1420
H29 -4.598 0.815 1.294 -425 -194 2929
H30 -6.436 0.847 -0.766 92 80 166
H31 -4.775 1.090 -2.950 -20 -11 52
H32 0.983 -0.797 1.951 -1899 489 1503
H33 2.904 -2.300 2.527 -319 433 472

## C=C/C=C(\Br)C(=O)C=O

Energy above the relaxed shape: 6862 meV

atom x y z Fx Fy Fz
C1 -0.389 -1.972 1.765 13156 -36998 13993
C2 -0.789 -1.056 1.410 -10697 30579 -10055
C3 -0.124 -0.311 0.401 -1941 5354 -2611
C4 -0.429 1.004 -0.093 -2073 -4382 4158
Br5 -1.926 1.974 0.736 1027 -431 -589
C6 0.122 1.535 -1.233 1857 6435 -3712
O7 -0.151 2.756 -1.579 382 -3448 697
C8 1.317 0.997 -2.161 -4788 2756 2467
O9 1.722 -0.058 -2.013 3014 -5584 324
H10 -0.790 -2.764 2.733 661 3048 -2364
H11 0.487 -2.869 1.375 -2268 3464 199
H12 -1.343 -0.296 1.947 -1288 -736 368
H13 0.642 -0.638 -0.178 2314 -1882 -1273
H14 1.551 1.661 -2.919 644 1823 -1601